Computed bond dissociation enthalpies (isolated molecules, 298.15 K, machine-learned potential, ±0.02 eV):

NC(CCF)C(F)(F)F:

bond,radicals formed,bond dissociation enthalpy (eV)
C-C,N[CH]C(F)(F)F + [CH2]CF,3.624
C-N,amino radical ([NH2]) + FCC[CH]C(F)(F)F,3.820
C-H,N[C](CCF)C(F)(F)F + hydrogen atom ([H]),3.915
C-C,[CH2]C(N)C(F)(F)F + [CH2]F,3.989
C-C,N[CH]CCF + F[C](F)F,4.012
C-H,NC(C[CH]F)C(F)(F)F + hydrogen atom ([H]),4.314
C-H,NC([CH]CF)C(F)(F)F + hydrogen atom ([H]),4.391
N-H,[NH]C(CCF)C(F)(F)F + hydrogen atom ([H]),4.477
C-F,[CH2]CC(N)C(F)(F)F + fluorine atom ([F]),4.864
C-F,NC(CCF)[C](F)F + fluorine atom ([F]),5.515

NC(CCO)CC1CC1:

bond,radicals formed,bond dissociation enthalpy (eV)
C-C,N[CH]CCO + [CH2]C1CC1,3.543
C-C,N[CH]CC1CC1 + [CH2]CO,3.700
C-N,amino radical ([NH2]) + OCC[CH]CC1CC1,3.849
C-C,[CH2]C(N)CC1CC1 + [CH2]O,3.891
C-H,N[C](CCO)CC1CC1 + hydrogen atom ([H]),3.955
C-H,NC(C[CH]O)CC1CC1 + hydrogen atom ([H]),4.008
C-O,[CH2]CC(N)CC1CC1 + hydroxyl radical ([OH]),4.191
C-H,NC([CH]C1CC1)CCO + hydrogen atom ([H]),4.250
C-C,[CH2]C(N)CCO + [CH]1CC1,4.289
C-H,NC([CH]CO)CC1CC1 + hydrogen atom ([H]),4.362
N-H,[NH]C(CCO)CC1CC1 + hydrogen atom ([H]),4.409
C-H,NC(CCO)C[C]1CC1 + hydrogen atom ([H]),4.605
O-H,NC(CC[O])CC1CC1 + hydrogen atom ([H]),4.657
C-H,NC(CCO)CC1[CH]C1 + hydrogen atom ([H]),4.724

NC(CCO)Cc1ccccc1:

bond,radicals formed,bond dissociation enthalpy (eV)
C-C,N[CH]CCO + benzyl radical ([CH2]c1ccccc1),3.161
C-C,N[CH]Cc1ccccc1 + [CH2]CO,3.701
C-N,amino radical ([NH2]) + OCC[CH]Cc1ccccc1,3.836
C-H,NC([CH]c1ccccc1)CCO + hydrogen atom ([H]),3.868
C-C,[CH2]C(N)Cc1ccccc1 + [CH2]O,3.873
C-H,N[C](CCO)Cc1ccccc1 + hydrogen atom ([H]),3.957
C-H,NC(C[CH]O)Cc1ccccc1 + hydrogen atom ([H]),3.999
C-O,[CH2]CC(N)Cc1ccccc1 + hydroxyl radical ([OH]),4.148
C-H,NC([CH]CO)Cc1ccccc1 + hydrogen atom ([H]),4.341
N-H,[NH]C(CCO)Cc1ccccc1 + hydrogen atom ([H]),4.407
C-C,[CH2]C(N)CCO + phenyl radical ([c]1ccccc1),4.491
O-H,NC(CC[O])Cc1ccccc1 + hydrogen atom ([H]),4.657
C-H,NC(CCO)Cc1c[c]ccc1 + hydrogen atom ([H]),4.852
C-H,NC(CCO)Cc1[c]cccc1 + hydrogen atom ([H]),4.857
C-H,NC(CCO)Cc1cc[c]cc1 + hydrogen atom ([H]),4.899

NC(CCc1ccccc1)Cc1ccccc1:

bond,radicals formed,bond dissociation enthalpy (eV)
C-C,N[CH]CCc1ccccc1 + benzyl radical ([CH2]c1ccccc1),3.102
C-C,[CH2]C(N)Cc1ccccc1 + benzyl radical ([CH2]c1ccccc1),3.392
C-C,N[CH]Cc1ccccc1 + [CH2]Cc1ccccc1,3.627
C-N,amino radical ([NH2]) + [CH](CCc1ccccc1)Cc1ccccc1,3.726
C-H,NC(C[CH]c1ccccc1)Cc1ccccc1 + hydrogen atom ([H]),3.791
C-H,NC([CH]c1ccccc1)CCc1ccccc1 + hydrogen atom ([H]),3.821
C-H,N[C](CCc1ccccc1)Cc1ccccc1 + hydrogen atom ([H]),3.955
C-H,NC([CH]Cc1ccccc1)Cc1ccccc1 + hydrogen atom ([H]),4.281
N-H,[NH]C(CCc1ccccc1)Cc1ccccc1 + hydrogen atom ([H]),4.351
C-C,[CH2]CC(N)Cc1ccccc1 + phenyl radical ([c]1ccccc1),4.433
C-C,[CH2]C(N)CCc1ccccc1 + phenyl radical ([c]1ccccc1),4.505
C-H,NC(CCc1ccccc1)Cc1c[c]ccc1 + hydrogen atom ([H]),4.865
C-H,NC(CCc1c[c]ccc1)Cc1ccccc1 + hydrogen atom ([H]),4.867
C-H,NC(CCc1ccccc1)Cc1[c]cccc1 + hydrogen atom ([H]),4.873
C-H,NC(CCc1[c]cccc1)Cc1ccccc1 + hydrogen atom ([H]),4.876
C-H,NC(CCc1ccccc1)Cc1cc[c]cc1 + hydrogen atom ([H]),4.885
C-H,NC(CCc1cc[c]cc1)Cc1ccccc1 + hydrogen atom ([H]),4.889

NC(CCl)CC(=O)O:

bond,radicals formed,bond dissociation enthalpy (eV)
C-C,N[CH]CCl + [CH2]C(=O)O,3.370
C-C,N[CH]CC(=O)O + [CH2]Cl,3.570
C-Cl,[CH2]C(N)CC(=O)O + chlorine atom ([Cl]),3.719
C-N,amino radical ([NH2]) + O=C(O)C[CH]CCl,3.776
C-H,N[C](CCl)CC(=O)O + hydrogen atom ([H]),3.874
C-C,[CH2]C(N)CCl + O=[C]O,4.069
C-H,NC([CH]C(=O)O)CCl + hydrogen atom ([H]),4.164
C-H,NC([CH]Cl)CC(=O)O + hydrogen atom ([H]),4.279
N-H,[NH]C(CCl)CC(=O)O + hydrogen atom ([H]),4.411
C-O,NC(CCl)C[C]=O + hydroxyl radical ([OH]),4.772
O-H,NC(CCl)CC([O])=O + hydrogen atom ([H]),4.804

NC(CCl)CC1CCC1:

bond,radicals formed,bond dissociation enthalpy (eV)
C-C,N[CH]CCl + [CH2]C1CCC1,3.446
C-C,N[CH]CC1CCC1 + [CH2]Cl,3.603
C-N,amino radical ([NH2]) + ClC[CH]CC1CCC1,3.721
C-Cl,[CH2]C(N)CC1CCC1 + chlorine atom ([Cl]),3.749
C-H,N[C](CCl)CC1CCC1 + hydrogen atom ([H]),3.851
C-C,[CH2]C(N)CCl + [CH]1CCC1,3.921
C-H,NC([CH]Cl)CC1CCC1 + hydrogen atom ([H]),4.257
C-H,NC(CCl)C[C]1CCC1 + hydrogen atom ([H]),4.261
C-H,NC([CH]C1CCC1)CCl + hydrogen atom ([H]),4.299
C-H,NC(CCl)CC1C[CH]C1 + hydrogen atom ([H]),4.339
C-H,NC(CCl)CC1[CH]CC1 + hydrogen atom ([H]),4.353
N-H,[NH]C(CCl)CC1CCC1 + hydrogen atom ([H]),4.412

NC(CCl)CCO:

bond,radicals formed,bond dissociation enthalpy (eV)
C-C,N[CH]CCl + [CH2]CO,3.607
C-C,N[CH]CCO + [CH2]Cl,3.662
C-Cl,[CH2]C(N)CCO + chlorine atom ([Cl]),3.732
C-N,amino radical ([NH2]) + OCC[CH]CCl,3.785
C-C,[CH2]C(N)CCl + [CH2]O,3.870
C-H,N[C](CCl)CCO + hydrogen atom ([H]),3.899
C-H,NC(CCl)C[CH]O + hydrogen atom ([H]),4.025
C-O,[CH2]CC(N)CCl + hydroxyl radical ([OH]),4.190
C-H,NC([CH]Cl)CCO + hydrogen atom ([H]),4.263
C-H,NC([CH]CO)CCl + hydrogen atom ([H]),4.394
N-H,[NH]C(CCl)CCO + hydrogen atom ([H]),4.415
O-H,NC(CCl)CC[O] + hydrogen atom ([H]),4.630

NC(CCl)Cc1ccccc1:

bond,radicals formed,bond dissociation enthalpy (eV)
C-C,N[CH]CCl + benzyl radical ([CH2]c1ccccc1),3.014
C-C,N[CH]Cc1ccccc1 + [CH2]Cl,3.609
C-N,amino radical ([NH2]) + ClC[CH]Cc1ccccc1,3.748
C-Cl,[CH2]C(N)Cc1ccccc1 + chlorine atom ([Cl]),3.753
C-H,N[C](CCl)Cc1ccccc1 + hydrogen atom ([H]),3.854
C-H,NC([CH]c1ccccc1)CCl + hydrogen atom ([H]),3.948
C-H,NC([CH]Cl)Cc1ccccc1 + hydrogen atom ([H]),4.274
N-H,[NH]C(CCl)Cc1ccccc1 + hydrogen atom ([H]),4.399
C-C,[CH2]C(N)CCl + phenyl radical ([c]1ccccc1),4.508
C-H,NC(CCl)Cc1[c]cccc1 + hydrogen atom ([H]),4.878
C-H,NC(CCl)Cc1c[c]ccc1 + hydrogen atom ([H]),4.883
C-H,NC(CCl)Cc1cc[c]cc1 + hydrogen atom ([H]),4.898